# Reaction enthalpies from bond strengths, calculated (gas phase, 298.15 K, bond dissociation enthalpies in kcal/mol, from a machine-learned potential, ±0.5 kcal/mol)

C=CC(C)CC1CC1 + chloromethane (CCl) -> C=CC(C)C + chloromethylcyclopropane (ClCC1CC1); broken C-C in C=CC(C)CC1CC1 71.0, C-Cl in chloromethane (CCl) 83.6; formed C-C in C=CC(C)C 74.0, C-Cl in chloromethylcyclopropane (ClCC1CC1) 82.3; ΔH 154.6 - 156.3 = -1.7 kcal/mol